**Calculated conformers of CS[C@@H]1CC[C@@H]([Si](C)(C)C)CC1 (gas phase, atoms numbered as in the SMILES, hydrogens last, machine-learned potential, ±0.1 kcal/mol)**

conformer: shape, energy above the lowest (kcal/mol)
1: C1-S2-C3-C4 -69°; C5-C6-Si7-C8 -178°; S2 on C3 equatorial; Si7 on C6 equatorial, 0.00
2: C1-S2-C3-C4 65°; C5-C6-Si7-C8 -58°; S2 on C3 equatorial; Si7 on C6 equatorial, 0.49
3: C1-S2-C3-C4 -165°; C5-C6-Si7-C8 -180°; S2 on C3 axial; Si7 on C6 axial, 3.26
4: C1-S2-C3-C4 -166°; C5-C6-Si7-C8 -169°, 5.45
5: C1-S2-C3-C4 -65°; C5-C6-Si7-C8 -171°, 6.00